Isomers, calculated (isolated molecules, 298.15 K)

C10H18N2 (±0.01 eV):

isomer	relative enthalpy (eV)
C1CC[C@H]2NCC[C@]23NC[C@@H]3C1	0.000
C1CC[C@H]2NCC[C@@]23NC[C@H]3C1	0.023
C1CC[C@H]2NCC[C@]23NC[C@H]3C1	0.125
C1CC[C@H]2NCC[C@@]23NC[C@@H]3C1	1.101

C9H14O3S2 (±0.03 eV):

isomer	relative enthalpy (eV)
C=C[C@H](S/C=C\CC(C)=O)S(C)(=O)=O	0.000
C=C[C@H](CC(C)=O)S/C=C/S(C)(=O)=O	0.048
COC(Cc1cccs1)(OC)[S@](C)=O	0.293

C10H7FN2 (±0.02 eV):

isomer	relative enthalpy (eV)
Fc1nccc(-c2ccccc2)n1	0.000
Fc1cc(-c2ccccc2)ncn1	0.054
Fc1ncc(-c2ccccc2)cn1	0.120
Fc1cnc(-c2ccccc2)cn1	0.375
Fc1cnc(-c2ccccc2)nc1	0.406
Fc1ccc(-c2ccccc2)nn1	1.182

C14H23FO2S (±0.012 eV):

isomer	relative enthalpy (eV)
C=C[C@H]1CC[C@@H](F)[C@H](S(=O)(=O)C2CCCCC2)C1	0.000
C=C[C@H]1CC[C@H](F)[C@H](S(=O)(=O)C2CCCCC2)C1	0.094
C=C[C@H]1CC[C@@H](F)[C@@H](S(=O)(=O)C2CCCCC2)C1	0.109

C8H13O2P (±0.009 eV):

isomer	relative enthalpy (eV)
C#C[C@H]1CO[C@H](P(C)(C)=O)C1	0.000
C#C[C@H]1CO[C@@H](P(C)(C)=O)C1	0.004

C5H9NS (±0.007 eV):

isomer	relative enthalpy (eV)
C1C[C@H]2S[C@H]2CN1	0.000
C1C[C@H]2S[C@@H]2CN1	1.208

C11H14O2S (±0.01 eV):

isomer	relative enthalpy (eV)
C[S@](=O)C[C@@H](CC=O)c1ccccc1	0.000
C[S@](=O)C[C@H](CC=O)c1ccccc1	0.049

C7H10F2O2 (±0.009 eV):

isomer	relative enthalpy (eV)
C=C[C@H](O/C=C/OC)C(F)F	0.000
C=C[C@H](O/C=C\OC)C(F)F	0.003